Effects of one substituent, calculated (isolated molecules, 298.15 K, machine-learned potential, ±0.5 kcal/mol)

Bond dissociation enthalpy

| substituent | molecule | product | bond dissociation enthalpy (kcal/mol) |
| --- | --- | --- | --- |
| silyl | CC(=O)OC(C[SiH3])C(C)C | CC(=O)O[C](C[SiH3])C(C)C + [H] | 97.9 |
| phenoxy | CC(=O)OC(COc1ccccc1)C(C)C | CC(=O)O[C](COc1ccccc1)C(C)C + [H] | 98.9 |
| isopropyl | CC(=O)OC(CC(C)C)C(C)C | CC(=O)O[C](CC(C)C)C(C)C + [H] | 99.3 |
| isopropenyl | C=C(C)CC(OC(C)=O)C(C)C | C=C(C)C[C](OC(C)=O)C(C)C + [H] | 99.3 |
| H | CC(=O)OC(C)C(C)C | C[C](OC(C)=O)C(C)C + [H] | 99.4 |
| methyl | CCC(OC(C)=O)C(C)C | CC[C](OC(C)=O)C(C)C + [H] | 99.7 |

Hydrogenation of the C=N bond with [H][H]

| substituent | molecule | product | reaction enthalpy (kcal/mol) |
| --- | --- | --- | --- |
| H | N=CCCl | NCCCl | -24.9 |
| dimethylphosphino | CP(C)C(=N)CCl | CP(C)C(N)CCl | -24.3 |
| methylsulfinyl | CS(=O)C(=N)CCl | CS(=O)C(N)CCl | -23.8 |
| ethyl | CCC(=N)CCl | CCC(N)CCl | -22.9 |
| carboxy | N=C(CCl)C(=O)O | NC(CCl)C(=O)O | -22.9 |
| ethynyl | C#CC(=N)CCl | C#CC(N)CCl | -22.7 |
| phenyl | N=C(CCl)c1ccccc1 | NC(CCl)c1ccccc1 | -22.1 |
| vinyl | C=CC(=N)CCl | C=CC(N)CCl | -20.9 |
| hydroxy | N=C(O)CCl | NC(O)CCl | -15.7 |
| methoxy | COC(=N)CCl | COC(N)CCl | -13.8 |